**Proton affinities, calculated (isolated molecules, 298.15 K, ±0.5 kcal/mol)**

CC1CC(C(F)(F)F)OC1=O

ion formed: atom, proton affinity (kcal/mol)
- CC1CC(C(F)(F)F)OC1=[OH+]: O, 194.2

CCC1CCSN1

- CCC1CCS[NH2+]1: N, 219.5
- CCC1CC[SH+]N1: S, 205.4

C=CCc1ccc(-c2ccc(OC)cc2)s1

- C=CCc1ccc(-c2ccc([OH+]C)cc2)s1: O, 190.1

CC#CC1C(=O)OCC1C1CC1

- CC#CC1C(=[OH+])OCC1C1CC1: O, 205.6

CC(C)(C)CCCOc1ccccc1

- CC(C)(C)CCC[OH+]c1ccccc1: O, 194.0